Bond dissociation enthalpies, computed (gas phase, 298.15 K, some bonds left out, ±0.6 kcal/mol):

**CC(=O)NCOc1cccc(C(C)C)c1**

bond,radicals formed,bond dissociation enthalpy (kcal/mol)
C-O,[CH2]NC(C)=O + CC(C)c1cccc([O])c1,64.3
C-C,C[CH]c1cccc(OCNC(C)=O)c1 + [CH3] (methyl radical),76.8
C-H,C[C](C)c1cccc(OCNC(C)=O)c1 + [H] (hydrogen atom),87.2
C-C,[CH3] (methyl radical) + CC(C)c1cccc(OCN[C]=O)c1,89.6
C-H,CC(=O)N[CH]Oc1cccc(C(C)C)c1 + [H] (hydrogen atom),96.4
C-N,C[C]=O (acetyl radical) + CC(C)c1cccc(OC[NH])c1,97.6
C-N,CC([NH])=O + [CH2]Oc1cccc(C(C)C)c1,97.7
C-H,[CH2]C(=O)NCOc1cccc(C(C)C)c1 + [H] (hydrogen atom),98.7
C-C,CC(=O)NCOc1c[c]ccc1 + C[CH]C (isopropyl radical),101.8
C-H,[CH2]C(C)c1cccc(OCNC(C)=O)c1 + [H] (hydrogen atom),102.0
C-O,CC(=O)NC[O] + CC(C)c1c[c]ccc1,103.0
N-H,CC(=O)[N]COc1cccc(C(C)C)c1 + [H] (hydrogen atom),109.6
C-H,CC(=O)NCOc1c[c]cc(C(C)C)c1 + [H] (hydrogen atom),112.4
C-H,CC(=O)NCOc1[c]c(C(C)C)ccc1 + [H] (hydrogen atom),112.4
C-H,CC(=O)NCOc1cc[c]c(C(C)C)c1 + [H] (hydrogen atom),113.4
C-H,CC(=O)NCOc1[c]ccc(C(C)C)c1 + [H] (hydrogen atom),114.7

**CC(=O)NCOc1cccc(C)c1**

bond,radicals formed,bond dissociation enthalpy (kcal/mol)
C-O,[CH2]NC(C)=O + Cc1cccc([O])c1,62.9
C-C,[CH3] (methyl radical) + Cc1cccc(OCN[C]=O)c1,89.1
C-H,[CH2]c1cccc(OCNC(C)=O)c1 + [H] (hydrogen atom),89.2
C-H,CC(=O)N[CH]Oc1cccc(C)c1 + [H] (hydrogen atom),95.3
C-N,C[C]=O (acetyl radical) + Cc1cccc(OC[NH])c1,96.4
C-N,CC([NH])=O + [CH2]Oc1cccc(C)c1,96.5
C-H,[CH2]C(=O)NCOc1cccc(C)c1 + [H] (hydrogen atom),98.5
C-O,CC(=O)NC[O] + Cc1c[c]ccc1,101.8
C-C,CC(=O)NCOc1c[c]ccc1 + [CH3] (methyl radical),103.0
N-H,CC(=O)[N]COc1cccc(C)c1 + [H] (hydrogen atom),108.9
C-H,CC(=O)NCOc1[c]ccc(C)c1 + [H] (hydrogen atom),113.0
C-H,CC(=O)NCOc1[c]c(C)ccc1 + [H] (hydrogen atom),113.0
C-H,CC(=O)NCOc1cc[c]c(C)c1 + [H] (hydrogen atom),113.2

**CC(=O)NCOc1cccc(C2CC2)c1**

bond,radicals formed,bond dissociation enthalpy (kcal/mol)
C-O,[CH2]NC(C)=O + [O]c1cccc(C2CC2)c1,64.3
C-C,[CH3] (methyl radical) + O=[C]NCOc1cccc(C2CC2)c1,89.5
C-H,CC(=O)N[CH]Oc1cccc(C2CC2)c1 + [H] (hydrogen atom),96.4
C-N,C[C]=O (acetyl radical) + [NH]COc1cccc(C2CC2)c1,97.5
C-N,CC([NH])=O + [CH2]Oc1cccc(C2CC2)c1,97.6
C-H,CC(=O)NCOc1cccc([C]2CC2)c1 + [H] (hydrogen atom),98.6
C-H,[CH2]C(=O)NCOc1cccc(C2CC2)c1 + [H] (hydrogen atom),98.6
C-O,CC(=O)NC[O] + [c]1cccc(C2CC2)c1,103.0
C-H,CC(=O)NCOc1cccc(C2[CH]C2)c1 + [H] (hydrogen atom),109.5
N-H,CC(=O)[N]COc1cccc(C2CC2)c1 + [H] (hydrogen atom),110.1
C-H,CC(=O)NCOc1c[c]cc(C2CC2)c1 + [H] (hydrogen atom),112.4
C-H,CC(=O)NCOc1[c]c(C2CC2)ccc1 + [H] (hydrogen atom),113.0
C-C,CC(=O)NCOc1c[c]ccc1 + [CH]1CC1,113.6
C-H,CC(=O)NCOc1cc[c]c(C2CC2)c1 + [H] (hydrogen atom),113.7
C-H,CC(=O)NCOc1[c]ccc(C2CC2)c1 + [H] (hydrogen atom),114.9

**CC(=O)NCOc1cccc(CN)c1**

bond,radicals formed,bond dissociation enthalpy (kcal/mol)
C-O,[CH2]NC(C)=O + NCc1cccc([O])c1,63.9
C-N,[CH2]c1cccc(OCNC(C)=O)c1 + [NH2] (amino radical),73.9
C-H,CC(=O)NCOc1cccc([CH]N)c1 + [H] (hydrogen atom),78.4
C-C,[CH3] (methyl radical) + NCc1cccc(OCN[C]=O)c1,89.6
C-C,CC(=O)NCOc1c[c]ccc1 + [CH2]N,96.1
C-H,CC(=O)N[CH]Oc1cccc(CN)c1 + [H] (hydrogen atom),96.6
C-N,CC([NH])=O + [CH2]Oc1cccc(CN)c1,97.5
C-N,C[C]=O (acetyl radical) + [NH]COc1cccc(CN)c1,98.0
C-H,[CH2]C(=O)NCOc1cccc(CN)c1 + [H] (hydrogen atom),98.5
N-H,CC(=O)NCOc1cccc(C[NH])c1 + [H] (hydrogen atom),100.3
C-O,CC(=O)NC[O] + NCc1c[c]ccc1,103.0
N-H,CC(=O)[N]COc1cccc(CN)c1 + [H] (hydrogen atom),110.0
C-H,CC(=O)NCOc1[c]c(CN)ccc1 + [H] (hydrogen atom),112.2
C-H,CC(=O)NCOc1c[c]cc(CN)c1 + [H] (hydrogen atom),112.4
C-H,CC(=O)NCOc1[c]ccc(CN)c1 + [H] (hydrogen atom),114.7

**CC(=O)NCOc1cccc(CO)c1**

bond,radicals formed,bond dissociation enthalpy (kcal/mol)
C-O,[CH2]NC(C)=O + [O]c1cccc(CO)c1,65.1
C-H,CC(=O)NCOc1cccc([CH]O)c1 + [H] (hydrogen atom),82.0
C-O,[CH2]c1cccc(OCNC(C)=O)c1 + [OH] (hydroxyl radical),82.7
C-C,[CH3] (methyl radical) + O=[C]NCOc1cccc(CO)c1,90.7
C-H,CC(=O)N[CH]Oc1cccc(CO)c1 + [H] (hydrogen atom),97.2
C-N,CC([NH])=O + [CH2]Oc1cccc(CO)c1,98.3
C-N,C[C]=O (acetyl radical) + [NH]COc1cccc(CO)c1,98.3
C-H,[CH2]C(=O)NCOc1cccc(CO)c1 + [H] (hydrogen atom),98.9
C-C,CC(=O)NCOc1c[c]ccc1 + [CH2]O,100.7
C-O,CC(=O)NC[O] + OCc1c[c]ccc1,103.6
O-H,CC(=O)NCOc1cccc(C[O])c1 + [H] (hydrogen atom),106.2
N-H,CC(=O)[N]COc1cccc(CO)c1 + [H] (hydrogen atom),110.7
C-H,CC(=O)NCOc1[c]c(CO)ccc1 + [H] (hydrogen atom),111.0
C-H,CC(=O)NCOc1c[c]cc(CO)c1 + [H] (hydrogen atom),112.5
C-H,CC(=O)NCOc1cc[c]c(CO)c1 + [H] (hydrogen atom),113.7
C-H,CC(=O)NCOc1[c]ccc(CO)c1 + [H] (hydrogen atom),114.6

**CC(=O)NCOc1cccc(NC(C)=O)c1**

bond,radicals formed,bond dissociation enthalpy (kcal/mol)
C-O,[CH2]NC(C)=O + CC(=O)Nc1cccc([O])c1,64.7
C-N,CC(=O)NCOc1cccc([NH])c1 + C[C]=O (acetyl radical),83.4
C-C,CC(=O)NCOc1cccc(N[C]=O)c1 + [CH3] (methyl radical),87.8
C-C,[CH3] (methyl radical) + CC(=O)Nc1cccc(OCN[C]=O)c1,89.7
N-H,CC(=O)[N]c1cccc(OCNC(C)=O)c1 + [H] (hydrogen atom),95.1
C-H,CC(=O)N[CH]Oc1cccc(NC(C)=O)c1 + [H] (hydrogen atom),97.0
C-N,C[C]=O (acetyl radical) + CC(=O)Nc1cccc(OC[NH])c1,97.2
C-N,CC([NH])=O + [CH2]Oc1cccc(NC(C)=O)c1,97.5
C-H,[CH2]C(=O)Nc1cccc(OCNC(C)=O)c1 + [H] (hydrogen atom),97.8
C-H,[CH2]C(=O)NCOc1cccc(NC(C)=O)c1 + [H] (hydrogen atom),98.6
C-O,CC(=O)NC[O] + CC(=O)Nc1c[c]ccc1,103.2
N-H,CC(=O)[N]COc1cccc(NC(C)=O)c1 + [H] (hydrogen atom),108.5
C-N,CC(=O)NCOc1c[c]ccc1 + CC([NH])=O,110.7
C-H,CC(=O)NCOc1[c]c(NC(C)=O)ccc1 + [H] (hydrogen atom),112.5
C-H,CC(=O)NCOc1c[c]cc(NC(C)=O)c1 + [H] (hydrogen atom),112.6
C-H,CC(=O)NCOc1cc[c]c(NC(C)=O)c1 + [H] (hydrogen atom),114.4
C-H,CC(=O)NCOc1[c]ccc(NC(C)=O)c1 + [H] (hydrogen atom),115.2

**CC(=O)NCOc1cccc(OC(C)=O)c1**

bond,radicals formed,bond dissociation enthalpy (kcal/mol)
C-O,[CH2]NC(C)=O + CC(=O)Oc1cccc([O])c1,64.0
C-O,CC(=O)NCOc1cccc([O])c1 + C[C]=O (acetyl radical),76.0
C-C,[CH3] (methyl radical) + CC(=O)Oc1cccc(OCN[C]=O)c1,89.2
C-C,CC(=O)NCOc1cccc(O[C]=O)c1 + [CH3] (methyl radical),93.0
C-H,CC(=O)N[CH]Oc1cccc(OC(C)=O)c1 + [H] (hydrogen atom),96.1
C-N,CC([NH])=O + [CH2]Oc1cccc(OC(C)=O)c1,96.8
C-N,C[C]=O (acetyl radical) + CC(=O)Oc1cccc(OC[NH])c1,97.0
C-H,[CH2]C(=O)NCOc1cccc(OC(C)=O)c1 + [H] (hydrogen atom),98.1
C-H,[CH2]C(=O)Oc1cccc(OCNC(C)=O)c1 + [H] (hydrogen atom),98.6
C-O,CC(=O)NCOc1c[c]ccc1 + CC([O])=O,100.0
C-O,CC(=O)NC[O] + CC(=O)Oc1c[c]ccc1,102.5
N-H,CC(=O)[N]COc1cccc(OC(C)=O)c1 + [H] (hydrogen atom),109.5
C-H,CC(=O)NCOc1c[c]cc(OC(C)=O)c1 + [H] (hydrogen atom),110.8
C-H,CC(=O)NCOc1cc[c]c(OC(C)=O)c1 + [H] (hydrogen atom),113.5
C-H,CC(=O)NCOc1[c]ccc(OC(C)=O)c1 + [H] (hydrogen atom),114.5
C-H,CC(=O)NCOc1[c]c(OC(C)=O)ccc1 + [H] (hydrogen atom),114.5

**CC(=O)NCOc1cccc(S(C)(=O)=O)c1**

bond,radicals formed,bond dissociation enthalpy (kcal/mol)
C-O,[CH2]NC(C)=O + CS(=O)(=O)c1cccc([O])c1,66.8
C-S,CC(=O)NCOc1cccc([S](=O)=O)c1 + [CH3] (methyl radical),73.0
C-S,CC(=O)NCOc1c[c]ccc1 + C[S](=O)=O,83.7
C-C,[CH3] (methyl radical) + CS(=O)(=O)c1cccc(OCN[C]=O)c1,89.8
C-H,CC(=O)N[CH]Oc1cccc(S(C)(=O)=O)c1 + [H] (hydrogen atom),96.8
C-N,C[C]=O (acetyl radical) + CS(=O)(=O)c1cccc(OC[NH])c1,97.5
C-N,CC([NH])=O + [CH2]Oc1cccc(S(C)(=O)=O)c1,97.6
C-H,[CH2]C(=O)NCOc1cccc(S(C)(=O)=O)c1 + [H] (hydrogen atom),98.6
C-O,CC(=O)NC[O] + CS(=O)(=O)c1c[c]ccc1,103.4
C-H,[CH2]S(=O)(=O)c1cccc(OCNC(C)=O)c1 + [H] (hydrogen atom),104.2
N-H,CC(=O)[N]COc1cccc(S(C)(=O)=O)c1 + [H] (hydrogen atom),110.1
C-H,CC(=O)NCOc1[c]c(S(C)(=O)=O)ccc1 + [H] (hydrogen atom),111.6
C-H,CC(=O)NCOc1c[c]cc(S(C)(=O)=O)c1 + [H] (hydrogen atom),112.9
C-H,CC(=O)NCOc1[c]ccc(S(C)(=O)=O)c1 + [H] (hydrogen atom),114.5
C-H,CC(=O)NCOc1cc[c]c(S(C)(=O)=O)c1 + [H] (hydrogen atom),116.2